Isomers (computed, gas phase, 298.15 K)

C7H15NO2 (±0.2 kcal/mol):

isomer: ΔH relative to the lowest isomer listed (kcal/mol)
- N[C@H](CCO)[C@H]1CC[C@@H]1O: 0.0
- N[C@H](CCO)[C@H]1CC[C@H]1O: 0.3
- N[C@H](CCO)[C@@H]1CC[C@@H]1O: 0.3
- N[C@H](CCO)[C@@H]1CC[C@H]1O: 0.5

C12H12N2OS (±0.7 kcal/mol):

- COc1ccc(-c2nccc(SC)n2)cc1: 0.0
- Cc1n[nH]c(CSc2ccccc2)c1C=O: 5.0
- C[S@](=O)c1nccc(Cc2ccccc2)n1: 16.5
- Nc1ccc(/C(Cc2cccs2)=N/O)cc1: 28.1

C11H19N3O2S (±0.3 kcal/mol):

- CC[C@H]([C@@H](C)c1ccc(CN)cn1)S(N)(=O)=O: 0.0
- CC[C@H]([C@H](C)c1ccc(CN)cn1)S(N)(=O)=O: 0.5

C12H16N2O3 (±0.7 kcal/mol):

- C[C@H](CC(N)=O)OC(=O)Cc1ccc(N)cc1: 0.0
- CC(=O)N[C@H](CO)C(=O)NCc1ccccc1: 8.3
- CC(=O)NC[C@H](C)OC(=O)Cc1ccncc1: 10.1
- CO/C(Cc1ccc(N)cc1)=N/COC(C)=O: 31.5
- CO/C(COC(C)=O)=N/Cc1ccc(N)cc1: 36.5
- COc1ccc(CC(=O)O/N=C/N(C)C)cc1: 78.2

C8H13ClO2S (±0.2 kcal/mol):

- C=C[C@]1(CCO)OCSC[C@@H]1Cl: 0.0
- C=C[C@]1(CCO)OCSC[C@H]1Cl: 0.7

C9H13NO2S2 (±0.2 kcal/mol):

- CN(/C=C/c1cccs1)CS(C)(=O)=O: 0.0
- CN(/C=C\c1cccs1)CS(C)(=O)=O: 3.5